## Isomers, calculated (isolated molecules, 298.15 K, machine-learned potential, ±0.2 kcal/mol)

### C13H19N

isomer                          relative enthalpy (kcal/mol)
NC[C@@H]1CC[C@@H](Cc2ccccc2)C1  0.0
NC[C@@H]1CC[C@H](Cc2ccccc2)C1   0.0

### C17H27O2PS

isomer                                        relative enthalpy (kcal/mol)
C#C[C@@H]1CCC[C@](COP(C)C)(C(=O)C2CCCCC2)S1   1.1
C#C[C@@H]1CCC[C@@](COP(C)C)(C(=O)C2CCCCC2)S1  0.0

### C5H6F5N

isomer                  relative enthalpy (kcal/mol)
C/N=C(/CC(F)(F)F)C(F)F  2.7
C/N=C(\CC(F)(F)F)C(F)F  0.0

### C4H6BrNO

isomer                   relative enthalpy (kcal/mol)
NC(=O)[C@@H]1C[C@@H]1Br  3.0
NC(=O)[C@@H]1C[C@H]1Br   0.0

### C4H7F2NO

isomer           relative enthalpy (kcal/mol)
CC/C(=N/O)C(F)F  2.8
CC/C(=N\O)C(F)F  0.0

### C14H20BrN5O

isomer                                                    relative enthalpy (kcal/mol)
CC(C)[C@@H]1Cc2c(Br)ncnc2[C@@H](C#N)[C@]1(NO)[C@@H](C)N   2.1
CC(C)[C@@H]1Cc2c(Br)ncnc2[C@@H](C#N)[C@]1(NO)[C@H](C)N    1.9
CC(C)[C@@H]1Cc2c(Br)ncnc2[C@@H](C#N)[C@@]1(NO)[C@H](C)N   0.8
CC(C)[C@@H]1Cc2c(Br)ncnc2[C@@H](C#N)[C@@]1(NO)[C@@H](C)N  0.0

### C7H18N4

isomer                   relative enthalpy (kcal/mol)
CN[C@@H]1CCCCN[C@@H]1NN  2.0
CN[C@@H]1CCCCN[C@H]1NN   0.0

### C15H16ClNO3S

isomer                                      relative enthalpy (kcal/mol)
Cl[C@@H]1CSC[C@@H](OCc2ccc(Oc3ccncc3)o2)C1  1.4
Cl[C@@H]1CSC[C@H](OCc2ccc(Oc3ccncc3)o2)C1   0.0